Bonds broken and formed, calculated (gas phase, 298.15 K, bond dissociation enthalpies in kcal/mol, machine-learned potential, ±0.6 kcal/mol)

NC(=O)CS(=O)(=O)NCC(=O)O + O (water) → O=C(O)CNS(=O)(=O)CC(=O)O + N (ammonia): ΔH 3.2 kcal/mol
  broken: C-N in NC(=O)CS(=O)(=O)NCC(=O)O 100.9, O-H in O (water) 118.6
  formed: C-O in O=C(O)CNS(=O)(=O)CC(=O)O 109.1, N-H in N (ammonia) 107.2

NC(=O)CS(=O)(=O)NCC1CC1 + S (hydrogen sulfide) → SCC1CC1 + NC(=O)CS(N)(=O)=O: ΔH 1.1 kcal/mol
  broken: C-N in NC(=O)CS(=O)(=O)NCC1CC1 90.6, S-H in S (hydrogen sulfide) 90.9
  formed: C-S in SCC1CC1 72.3, N-H in NC(=O)CS(N)(=O)=O 108.1